Geometry, computed (isolated molecules, Å, at the energy minimum)

17
C5H7F2NO2
H -2.2381 -0.3791 -0.6505
H 0.7148 2.4695 0.6092
H -0.8599 0.6662 1.3791
C -0.4642 -1.9398 -1.7901
H 1.2426 -0.3677 -0.5722
C -0.6371 -1.4070 -0.4195
H -0.2932 -2.1585 0.2900
O -1.9875 -1.1570 -0.1387
F 2.3148 1.3465 0.9644
H 0.5338 -0.3288 1.8202
C 0.1655 0.4148 1.1133
O -0.3289 0.8595 -1.1553
C 0.2117 -0.1356 -0.2962
H -0.0704 0.6632 -2.0603
C 1.0168 1.6476 1.2529
F 0.9851 2.0757 2.5407
N -0.3057 -2.2694 -2.8872
SMILES: N#C[C@H](O)[C@@H](O)CC(F)F

27
C11H13NO2
H 1.6918 -3.3643 1.2025
C -1.6564 -0.2591 0.2310
C 1.1535 -2.4825 1.5195
H 2.2824 -2.2429 3.3295
H 1.2560 0.0991 -0.0336
N -1.8091 1.7790 -4.1323
H -2.0298 1.3274 -1.1596
H -0.7931 0.6558 2.6407
O 1.2413 0.8235 -0.6660
C 1.4834 -1.8550 2.7142
H 0.1716 2.8305 -1.9411
H -0.1361 -2.4761 -0.1974
C -0.9028 1.8215 -3.4171
C 0.1225 -1.9792 0.7292
C 0.2039 1.8604 -2.4503
H -0.0500 -0.1957 -1.9240
H 2.0568 1.4477 -2.4815
H -0.9725 1.7999 0.1694
H -2.5300 -0.0039 0.8324
C 0.7752 -0.7255 3.1165
C -0.2493 -0.2251 2.3237
O 1.4107 1.6993 -3.1517
H -1.9765 -1.0126 -0.4906
C -1.2032 0.9928 -0.5291
C 0.0249 0.7634 -1.3988
H 1.0229 -0.2355 4.0475
C -0.5880 -0.8428 1.1172
SMILES: N#C[C@H](O)[C@@H](O)CCc1ccccc1